Conformers, calculated (gas phase, atoms numbered as in the SMILES, hydrogens last, from a machine-learned potential, ±0.4 kJ/mol)

CCO[C@H]1CN[C@H](/C=N/c2cccnc2)[C@]2(B(O)O)CCC[C@@H]12:

conformer	shape	relative energy (kJ/mol)
1	C1-C2-O3-C4 169°; C2-O3-C4-C5 53°; N6-C7-C8-N9 5°; C8-N9-C10-C11 -45°; C7-C16-B17-O18 13°; O3 on C4 axial; C8 on C7 axial; B17 on C16 axial; C20 on C16 equatorial; C22 on C23 equatorial; hydrogen bond O18-H···N6 1.92 Å	0.0
2	C1-C2-O3-C4 -81°; C2-O3-C4-C5 133°; N6-C7-C8-N9 8°; C8-N9-C10-C11 -137°; C7-C16-B17-O18 -159°; O3 on C4 axial; C8 on C7 axial; B17 on C16 axial; C20 on C16 equatorial; C22 on C23 equatorial; hydrogen bond O19-H···N6 1.91 Å	6.7
3	C1-C2-O3-C4 -108°; C2-O3-C4-C5 66°; N6-C7-C8-N9 113°; C8-N9-C10-C11 -133°; C7-C16-B17-O18 -157°; O3 on C4 axial; C8 on C7 axial; B17 on C16 axial; C20 on C16 equatorial; C22 on C23 equatorial; hydrogen bond O19-H···N6 1.96 Å	12.3

CCO[C@H]1CN[C@H](/C=N/c2cccnc2)[C@@]2(B(O)O)CCC[C@@H]12:

conformer	shape	relative energy (kJ/mol)
1	C1-C2-O3-C4 -171°; C2-O3-C4-C5 169°; N6-C7-C8-N9 150°; C8-N9-C10-C11 45°; C7-C16-B17-O18 -11°; O3 on C4 equatorial; C8 on C7 equatorial; B17 on C16 axial; C20 on C16 equatorial; C22 on C23 axial	0.0
2	C1-C2-O3-C4 -172°; C2-O3-C4-C5 170°; N6-C7-C8-N9 -117°; C8-N9-C10-C11 -136°; C7-C16-B17-O18 -45°; O3 on C4 equatorial; C8 on C7 equatorial; B17 on C16 axial; C20 on C16 equatorial; C22 on C23 axial; hydrogen bond N6-H···O18 2.27 Å	2.4
3	C1-C2-O3-C4 177°; C2-O3-C4-C5 79°; N6-C7-C8-N9 -30°; C8-N9-C10-C11 -45°; C7-C16-B17-O18 -75°; O3 on C4 equatorial; C8 on C7 equatorial; B17 on C16 axial; C20 on C16 equatorial; C22 on C23 axial	17.1
4	C1-C2-O3-C4 84°; C2-O3-C4-C5 86°; N6-C7-C8-N9 146°; C8-N9-C10-C11 45°; C7-C16-B17-O18 173°; O3 on C4 equatorial; C8 on C7 equatorial; B17 on C16 axial; C20 on C16 equatorial; C22 on C23 axial	19.1
5	C1-C2-O3-C4 85°; C2-O3-C4-C5 87°; N6-C7-C8-N9 135°; C8-N9-C10-C11 -48°; C7-C16-B17-O18 160°; O3 on C4 equatorial; C8 on C7 equatorial; B17 on C16 axial; C20 on C16 equatorial; C22 on C23 axial	23.1

CCO[C@H]1CN[C@H](/C=N\c2cccnc2)[C@]2(B(O)O)CCC[C@H]12:

conformer	shape	relative energy (kJ/mol)
1	C1-C2-O3-C4 179°; C2-O3-C4-C5 158°; N6-C7-C8-N9 125°; C8-N9-C10-C11 108°; C7-C16-B17-O18 -156°; O3 on C4 axial; C8 on C7 axial; B17 on C16 axial; C20 on C16 equatorial; C22 on C23 axial; hydrogen bond O19-H···N6 2.02 Å	0.0
2	C1-C2-O3-C4 173°; C2-O3-C4-C5 78°; N6-C7-C8-N9 146°; C8-N9-C10-C11 -72°; C7-C16-B17-O18 62°; O3 on C4 equatorial; C8 on C7 equatorial; B17 on C16 equatorial; C20 on C16 axial; C22 on C23 equatorial	4.8
3	C1-C2-O3-C4 179°; C2-O3-C4-C5 81°; N6-C7-C8-N9 91°; C8-N9-C10-C11 80°; C7-C16-B17-O18 -143°; O3 on C4 equatorial; C8 on C7 equatorial; B17 on C16 equatorial; C20 on C16 axial; C22 on C23 equatorial	5.0
4	C1-C2-O3-C4 83°; C2-O3-C4-C5 89°; N6-C7-C8-N9 146°; C8-N9-C10-C11 -71°; C7-C16-B17-O18 -119°; O3 on C4 equatorial; C8 on C7 equatorial; B17 on C16 equatorial; C20 on C16 axial; C22 on C23 equatorial	7.3
5	C1-C2-O3-C4 -71°; C2-O3-C4-C5 110°; N6-C7-C8-N9 148°; C8-N9-C10-C11 121°; C7-C16-B17-O18 -120°; O3 on C4 equatorial; C8 on C7 equatorial; B17 on C16 equatorial; C20 on C16 axial; C22 on C23 equatorial	16.0

CC(=O)[C@H]1CC[C@H]2OCS[C@H]2N1:

conformer	shape	relative energy (kJ/mol)
1	C1-C2-C4-C5 82°	0.0
2	C1-C2-C4-C5 -175°; C2 on C4 axial; O8 on C7 equatorial; S10 on C11 axial	2.7
3	C1-C2-C4-C5 172°	5.8
4	C1-C2-C4-C5 31°	9.7